Calculated positions (bohr) and forces (hartree/bohr, ±0.00018), distorted molecules. Atoms in the order of the SMILES, hydrogens last

CS[C@H]1CCOO1

Energy above the relaxed shape: 0.0037 hartree

15
positions, forces
C -4.087 -2.530 2.116 0.0176 0.0191 0.0086
S -2.270 -2.328 -0.774 -0.0089 -0.0035 -0.0054
C 0.225 -0.335 0.242 0.0061 -0.0090 0.0074
C 2.327 0.002 -1.736 -0.0100 -0.0226 -0.0146
C 2.846 2.775 -1.583 -0.0152 0.0190 -0.0086
O 1.709 3.559 0.722 -0.0088 0.0026 0.0050
O -0.702 2.129 0.705 0.0119 0.0062 -0.0013
H -5.702 -3.671 1.842 -0.0132 -0.0175 -0.0076
H -2.914 -3.291 3.630 -0.0021 -0.0007 -0.0014
H -4.801 -0.683 2.671 0.0042 0.0015 -0.0011
H 1.013 -1.171 1.976 -0.0016 0.0071 -0.0012
H 3.925 -1.201 -1.278 0.0013 0.0015 0.0010
H 1.658 -0.523 -3.640 0.0023 0.0013 0.0080
H 1.990 3.818 -3.195 0.0045 -0.0063 0.0102
H 4.795 3.289 -1.412 0.0118 0.0014 0.0010

C#CC/C(=N\O)c1cccs1

Energy above the relaxed shape: 0.1093 hartree

18
positions, forces
C 2.491 -0.346 -5.646 -0.0504 0.1539 0.1909
C 2.006 1.210 -3.700 0.0302 -0.1141 -0.1442
C 1.209 2.905 -1.632 -0.0583 -0.1151 -0.0211
C -1.125 1.708 -0.285 -0.0213 0.0053 0.0248
N -3.485 2.450 -0.049 0.0392 0.0493 -0.0699
O -3.563 4.544 -2.051 0.1045 -0.0679 0.0119
C -0.738 -0.358 1.357 0.0584 -0.0873 0.0493
C 1.583 -1.930 1.793 -0.0390 0.0640 -0.0438
C 1.149 -3.900 3.438 0.0159 -0.0434 0.0443
C -1.318 -4.017 4.448 0.0535 0.0282 -0.0432
S -3.117 -1.684 3.274 -0.0040 0.0164 -0.0144
H 2.911 -1.518 -7.049 0.0163 -0.0415 -0.0500
H 2.620 2.805 -0.395 0.0567 0.0176 0.0560
H 0.613 4.458 -2.429 -0.0192 0.0940 -0.0300
H -5.053 5.216 -1.893 -0.1178 0.0481 0.0167
H 3.282 -1.405 0.638 -0.0153 -0.0143 0.0191
H 2.677 -5.291 4.228 -0.0309 0.0297 -0.0228
H -1.877 -5.366 5.730 -0.0185 -0.0230 0.0262

C/C(=C\C(F)F)c1cccs1

Energy above the relaxed shape: 0.2668 hartree

19
positions, forces
C 3.382 -1.594 1.310 -0.1196 0.1089 -0.0008
C 1.034 -0.019 0.149 0.0472 0.1002 0.1032
C 0.733 2.596 0.879 0.1247 -0.0615 0.0062
C 2.961 4.538 2.069 -0.0542 -0.2272 0.0331
F 2.139 4.932 4.408 -0.0074 0.0346 0.0285
F 3.357 6.360 0.765 0.0222 0.1279 -0.0687
C -1.253 -1.169 -0.489 0.0291 -0.0192 -0.0392
C -2.862 -0.214 -2.260 0.0349 -0.0901 0.0616
C -4.545 -1.934 -2.934 -0.1648 0.1102 -0.1131
C -4.059 -4.083 -2.103 -0.1075 -0.2309 -0.0109
S -1.551 -4.362 -0.488 0.0550 -0.0227 0.0543
H 2.550 -2.887 2.312 -0.0403 -0.0677 0.0778
H 4.677 -0.525 2.092 0.0632 0.0468 0.0380
H 3.755 -2.469 -0.148 0.0691 -0.0880 -0.1468
H -0.729 3.556 0.268 -0.0805 0.0454 -0.0259
H 4.536 3.193 2.296 0.0100 0.0189 -0.0039
H -3.037 1.501 -2.504 -0.0105 0.1713 -0.0339
H -6.656 -1.268 -4.021 0.0712 -0.0264 0.0309
H -5.668 -6.135 -2.382 0.0583 0.0693 0.0096

CCC(=S)OCCC(=O)O

Energy above the relaxed shape: 0.0137 hartree

20
positions, forces
C -4.797 -0.479 -1.882 0.0217 -0.0059 -0.0070
C -4.348 -1.197 0.886 -0.0461 -0.0014 0.0141
C -1.830 -2.324 1.278 0.0082 -0.0198 -0.0023
S -1.243 -5.390 1.450 -0.0024 0.0144 0.0006
O -0.119 -0.517 1.285 0.0174 0.0052 0.0065
C 2.537 -1.201 1.421 -0.0159 -0.0265 -0.0199
C 3.990 1.167 1.258 0.0181 0.0245 -0.0180
C 3.662 2.562 -1.325 0.0142 -0.0712 0.0372
O 2.989 1.400 -3.155 -0.0067 0.0182 -0.0126
O 4.582 4.850 -1.202 -0.0024 0.0227 -0.0099
H -3.334 0.819 -2.533 -0.0020 0.0035 0.0024
H -4.641 -2.094 -3.163 -0.0019 -0.0027 0.0066
H -6.610 0.355 -2.177 -0.0121 0.0067 0.0015
H -4.609 0.519 2.117 0.0064 -0.0159 -0.0118
H -5.844 -2.610 1.481 0.0194 0.0161 -0.0062
H 2.871 -2.322 3.127 -0.0006 0.0052 -0.0017
H 2.907 -2.449 -0.250 -0.0009 0.0104 0.0152
H 3.545 2.540 2.663 -0.0081 0.0061 0.0171
H 6.031 0.787 1.540 -0.0096 0.0007 -0.0066
H 4.407 5.475 -2.900 0.0034 0.0097 -0.0052

C#CC[C@H]1C[C@@H]1/C=C/c1ccc(Cl)cc1

Energy above the relaxed shape: 0.0060 hartree

28
positions, forces
C 1.360 -0.829 9.723 0.0002 -0.0001 -0.0003
C 2.884 -0.764 8.032 0.0002 0.0002 -0.0002
C 4.698 -0.697 5.949 -0.0004 -0.0006 0.0003
C 3.679 -1.788 3.503 0.0007 0.0004 0.0000
C 1.884 -3.964 3.498 0.0000 -0.0002 -0.0004
C 0.967 -1.361 2.740 0.0017 -0.0015 -0.0015
C 0.366 -0.846 0.081 0.0263 -0.0238 -0.0317
C -1.446 0.750 -0.675 0.0011 -0.0008 -0.0023
C -2.139 1.338 -3.290 -0.0002 -0.0002 -0.0009
C -1.133 0.060 -5.378 -0.0003 0.0004 -0.0001
C -1.836 0.685 -7.823 -0.0003 0.0003 0.0005
C -3.581 2.612 -8.211 0.0001 0.0002 0.0003
Cl -4.463 3.396 -11.262 -0.0001 0.0000 -0.0001
C -4.624 3.906 -6.186 0.0004 -0.0006 0.0001
C -3.897 3.256 -3.748 0.0000 0.0000 0.0002
H 0.035 -0.877 11.227 -0.0002 0.0000 0.0003
H 6.386 -1.743 6.512 -0.0001 0.0001 -0.0001
H 5.277 1.258 5.639 0.0002 0.0003 -0.0001
H 5.035 -1.731 1.971 -0.0005 0.0000 0.0002
H 1.243 -4.670 5.300 -0.0002 -0.0001 0.0005
H 2.070 -5.358 2.019 -0.0001 0.0002 0.0000
H -0.201 -0.406 4.121 -0.0002 0.0002 -0.0003
H 1.607 -1.956 -1.445 -0.0287 0.0259 0.0358
H -2.522 1.744 0.762 0.0004 -0.0005 0.0003
H 0.206 -1.456 -5.102 0.0001 -0.0002 -0.0001
H -1.055 -0.310 -9.423 0.0002 -0.0002 -0.0003
H -5.980 5.393 -6.515 -0.0003 0.0003 -0.0001
H -4.706 4.262 -2.162 -0.0001 0.0001 0.0000

C[S@](=O)[C@H](CO)C[Si](C)(C)C

Energy above the relaxed shape: 0.1411 hartree

29
positions, forces
C -5.064 -3.112 -2.952 0.0276 -0.0152 -0.0256
S -3.723 -0.340 -4.371 0.0453 -0.0430 -0.0210
O -1.780 -1.595 -6.335 -0.0391 0.0363 0.0447
C -1.860 0.755 -1.615 -0.0284 0.0591 -0.0444
C -0.377 2.928 -2.765 0.0738 0.0062 0.0488
O 1.743 1.906 -4.033 0.0260 0.0332 0.0316
C -0.279 -1.074 -0.408 -0.0450 -0.0503 0.0623
Si 1.676 0.050 2.186 0.0456 0.0070 0.0212
C 4.942 1.469 1.049 -0.0634 -0.0538 -0.0213
C -0.126 2.269 4.291 0.1429 0.1406 -0.0888
C 2.403 -2.773 4.413 0.0522 0.0403 -0.0596
H -6.324 -3.622 -4.454 -0.0023 -0.0190 -0.0083
H -6.234 -2.715 -1.438 -0.0195 0.0139 0.0369
H -3.583 -4.578 -2.447 -0.0190 0.0210 -0.0131
H -3.123 1.769 -0.358 -0.0139 -0.0096 0.0053
H -1.181 4.301 -3.928 -0.0335 0.0148 -0.0197
H 0.527 4.195 -1.109 -0.0207 -0.0306 -0.0319
H 1.194 0.885 -5.335 -0.0190 -0.0292 -0.0358
H -1.676 -2.445 0.732 0.0276 0.0229 -0.0222
H 0.723 -2.267 -1.604 0.0195 -0.0184 -0.0267
H 5.852 1.687 2.744 0.0339 0.0141 0.0354
H 5.729 -0.050 -0.141 0.0029 0.0090 0.0064
H 4.547 3.066 -0.071 0.0046 0.0223 -0.0087
H 1.171 3.124 5.727 -0.0149 -0.0164 -0.0044
H -0.504 4.658 2.996 0.0020 -0.0753 0.0352
H -1.640 1.554 4.879 -0.1312 -0.0491 0.0553
H 3.092 -4.299 3.164 0.0148 0.0078 0.0106
H 3.734 -1.945 5.799 -0.0110 -0.0205 -0.0018
H 0.706 -3.476 4.906 -0.0579 -0.0180 0.0395

CO/C(CBr)=N/CC(N)=O

Energy above the relaxed shape: 0.0055 hartree

19
positions, forces
C -3.233 -0.067 3.839 0.0136 0.0386 0.0024
O -3.512 1.615 1.700 0.0012 -0.0139 -0.0064
C -1.724 1.369 -0.110 0.0075 0.0079 0.0061
C -2.294 3.055 -2.334 -0.0162 -0.0266 0.0058
Br -3.999 0.997 -4.942 0.0026 0.0050 0.0052
N 0.232 0.007 0.221 -0.0139 -0.0015 0.0005
C 2.069 -0.197 -1.788 0.0051 0.0125 -0.0009
C 4.231 -2.005 -1.208 -0.0395 0.0111 0.0289
N 3.982 -3.192 1.042 0.0055 -0.0059 0.0016
O 5.939 -2.239 -2.648 0.0326 -0.0081 -0.0248
H -4.841 0.349 5.001 -0.0074 -0.0009 0.0044
H -3.166 -1.998 3.311 0.0021 -0.0160 -0.0079
H -1.506 0.543 4.824 -0.0053 -0.0101 -0.0009
H -0.660 3.754 -3.213 0.0217 0.0073 -0.0101
H -3.555 4.555 -1.857 -0.0085 0.0062 0.0039
H 1.230 -0.790 -3.558 -0.0027 -0.0030 -0.0048
H 2.968 1.641 -2.143 -0.0002 -0.0033 -0.0004
H 5.337 -4.414 1.554 -0.0006 -0.0002 0.0013
H 2.480 -2.847 2.158 0.0024 0.0009 -0.0040

CS(=O)(=O)[C@@H]1C=C[C@@H](c2ccc(F)cc2)C=C1

Energy above the relaxed shape: 0.0703 hartree

30
positions, forces
C 0.234 3.708 -6.401 -0.0294 0.0097 -0.0584
S -1.528 0.968 -6.978 -0.0121 -0.0490 -0.0331
O -0.306 -0.672 -8.819 0.0033 0.0214 0.0170
O -4.126 1.570 -7.517 0.0082 0.0131 0.0071
C -1.528 -0.688 -4.087 -0.0214 -0.0094 0.0450
C -2.947 0.857 -2.077 -0.0011 -0.0033 -0.0079
C -1.914 1.577 0.093 0.0147 0.0241 0.0195
C 0.879 1.069 0.833 -0.0860 -0.1022 -0.0311
C 0.847 -0.347 3.259 -0.0005 -0.0138 0.0537
C 2.034 0.630 5.452 0.0171 0.0416 -0.0133
C 2.102 -0.416 7.811 -0.0278 -0.0755 0.0045
C 0.870 -2.886 8.107 -0.0062 0.0489 -0.0636
F 0.752 -4.011 10.266 0.0065 -0.0146 0.0387
C -0.458 -3.939 6.081 0.0316 0.0635 -0.0289
C -0.436 -2.593 3.659 0.0136 -0.0135 0.0466
C 2.035 -0.666 -1.146 0.1047 0.0390 0.1179
C 1.043 -1.454 -3.132 -0.0228 -0.0515 -0.1428
H -0.790 4.703 -4.998 -0.0058 0.0154 0.0117
H 0.082 4.635 -8.383 0.0065 -0.0090 0.0371
H 2.093 3.274 -5.902 0.0284 -0.0065 0.0065
H -2.690 -2.446 -4.356 0.0099 0.0166 -0.0105
H -4.917 1.380 -2.365 0.0048 -0.0062 -0.0071
H -3.098 2.697 1.456 0.0150 -0.0142 -0.0135
H 1.856 2.600 1.154 0.0527 0.0875 0.0072
H 2.966 2.507 5.303 -0.0049 -0.0139 -0.0025
H 3.126 0.196 9.426 0.0058 0.0154 0.0054
H -1.437 -5.623 6.293 -0.0163 -0.0280 0.0026
H -1.402 -3.409 2.155 -0.0175 -0.0152 -0.0240
H 4.127 -1.260 -0.573 -0.0472 0.0102 -0.0162
H 2.197 -2.638 -4.597 -0.0240 0.0193 0.0325